## Calculated conformers (gas phase, atoms numbered as in the SMILES, hydrogens last, ±0.4 kJ/mol)

### CC(C)[C@H]1c2cc[nH]c2O[C@@H]1C(=O)C[C@H](S)C(C)(C)c1nn[nH]n1

conformer: shape | ΔE (kJ/mol)
1: C1-C2-C4-C5 -52°; O10-C11-C12-O13 -176°; C11-C12-C14-C15 -150°; C12-C14-C15-S16 -93°; C14-C15-S16-H40 67° | 0.00
2: C1-C2-C4-C5 -56°; O10-C11-C12-O13 -176°; C11-C12-C14-C15 -74°; C12-C14-C15-S16 -74°; C14-C15-S16-H40 156°; hydrogen bond N8-H···N21 2.21 Å | 2.61
3: C1-C2-C4-C5 179°; O10-C11-C12-O13 -164°; C11-C12-C14-C15 -153°; C12-C14-C15-S16 -111°; C14-C15-S16-H40 156° | 3.22
4: C1-C2-C4-C5 71°; O10-C11-C12-O13 169°; C11-C12-C14-C15 -160°; C12-C14-C15-S16 -145°; C14-C15-S16-H40 158° | 16.05
5: C1-C2-C4-C5 179°; O10-C11-C12-O13 -180°; C11-C12-C14-C15 174°; C12-C14-C15-S16 -74°; C14-C15-S16-H40 -78° | 16.41

### CC(C)[C@H]1c2cc[nH]c2O[C@@H]1C(=O)C[C@@H](S)C(C)(C)c1nn[nH]n1

1: C1-C2-C4-C5 71°; O10-C11-C12-O13 149°; C11-C12-C14-C15 -147°; C12-C14-C15-S16 70°; C14-C15-S16-H40 52° | 0.00
2: C1-C2-C4-C5 71°; O10-C11-C12-O13 -166°; C11-C12-C14-C15 163°; C12-C14-C15-S16 148°; C14-C15-S16-H40 -163° | 1.23
3: C1-C2-C4-C5 72°; O10-C11-C12-O13 148°; C11-C12-C14-C15 -149°; C12-C14-C15-S16 68°; C14-C15-S16-H40 54° | 1.26
4: C1-C2-C4-C5 180°; O10-C11-C12-O13 144°; C11-C12-C14-C15 -150°; C12-C14-C15-S16 69°; C14-C15-S16-H40 56° | 1.90
5: C1-C2-C4-C5 -56°; O10-C11-C12-O13 144°; C11-C12-C14-C15 -158°; C12-C14-C15-S16 64°; C14-C15-S16-H40 -80° | 4.72

### CC(C)[C@H]1c2cncnc2C[C@H]1[C@H](O)N(C)C

1: C1-C2-C4-C5 -52°; C11-C12-C13-O14 -54°; C12-C13-O14-H32 -50°; C12-C13-N15-C16 -171° | 0.00
2: C1-C2-C4-C5 -47°; C11-C12-C13-O14 39°; C12-C13-O14-H32 -171°; C12-C13-N15-C16 51° | 5.85
3: C1-C2-C4-C5 -63°; C11-C12-C13-O14 -51°; C12-C13-O14-H32 169°; C12-C13-N15-C16 63° | 11.88
4: C1-C2-C4-C5 167°; C11-C12-C13-O14 -53°; C12-C13-O14-H32 67°; C12-C13-N15-C16 62° | 14.97
5: C1-C2-C4-C5 -54°; C11-C12-C13-O14 62°; C12-C13-O14-H32 -77°; C12-C13-N15-C16 -171° | 17.20

### CC(C)[C@H]1c2cncnc2C[C@@H]1[C@H](O)N(C)C

1: C1-C2-C4-C5 67°; C11-C12-C13-O14 177°; C12-C13-O14-H32 168°; C12-C13-N15-C16 60° | 0.00
2: C1-C2-C4-C5 173°; C11-C12-C13-O14 -179°; C12-C13-O14-H32 -50°; C12-C13-N15-C16 -172° | 1.74
3: C1-C2-C4-C5 68°; C11-C12-C13-O14 -53°; C12-C13-O14-H32 -69°; C12-C13-N15-C16 -54° | 4.96
4: C1-C2-C4-C5 -62°; C11-C12-C13-O14 -179°; C12-C13-O14-H32 -165°; C12-C13-N15-C16 41° | 7.41

### CC(C)[C@H]1c2n[nH]cc2S[C@@H]2C[C@H]([P@](C)CC#N)N[C@H]21

1: C1-C2-C4-C5 -56°; C12-C13-P14-C15 168°; C13-P14-C16-C17 48° | 0.00
2: C1-C2-C4-C5 -57°; C12-C13-P14-C15 -75°; C13-P14-C16-C17 -62° | 2.11
3: C1-C2-C4-C5 -33°; C12-C13-P14-C15 -77°; C13-P14-C16-C17 167° | 4.82
4: C1-C2-C4-C5 -71°; C12-C13-P14-C15 167°; C13-P14-C16-C17 49° | 9.19
5: C1-C2-C4-C5 10°; C12-C13-P14-C15 39°; C13-P14-C16-C17 75° | 12.76

### CC(C)[C@H]1c2nonc2C[C@@H]2CCC[C@H]21

conformer: shape; ΔE (kJ/mol)
1: C1-C2-C4-C5 -56°; 0.00
2: C1-C2-C4-C5 148°; 2.97
3: C1-C2-C4-C5 162°; 6.20